**Conformers, calculated (isolated molecules, atoms numbered as in the SMILES, hydrogens last, machine-learned potential, ±0.004 eV)**

**N#C[C@](O)(CO)C(F)(F)F**

conformer: shape | ΔE (eV)
- 1: C2-C3-O4-H11 49°; C2-C3-C5-O6 59°; C3-C5-O6-H14 61°; C2-C3-C7-F8 -63° | 0.000
- 2: C2-C3-O4-H11 -81°; C2-C3-C5-O6 71°; C3-C5-O6-H14 178°; C2-C3-C7-F8 -60°; hydrogen bond O4-H···O6 2.12 Å | 0.035
- 3: C2-C3-O4-H11 -158°; C2-C3-C5-O6 167°; C3-C5-O6-H14 -159°; C2-C3-C7-F8 -56°; hydrogen bond O4-H···O6 2.09 Å | 0.058
- 4: C2-C3-O4-H11 53°; C2-C3-C5-O6 54°; C3-C5-O6-H14 -73°; C2-C3-C7-F8 54° | 0.060
- 5: C2-C3-O4-H11 59°; C2-C3-C5-O6 -61°; C3-C5-O6-H14 174°; C2-C3-C7-F8 170° | 0.106

**CS[C@H]1NC[C@]2(O[C@H]3CCCO3)CCC[C@@H]12**

- 1: C1-S2-C3-N4 103°; C5-C6-O7-C8 -81°; C6-O7-C8-C9 157° | 0.000
- 2: C1-S2-C3-N4 101°; C5-C6-O7-C8 -80°; C6-O7-C8-C9 157° | 0.023
- 3: C1-S2-C3-N4 95°; C5-C6-O7-C8 -42°; C6-O7-C8-C9 -170° | 0.028
- 4: C1-S2-C3-N4 67°; C5-C6-O7-C8 -79°; C6-O7-C8-C9 154° | 0.084

**CS[C@H]1NC[C@]2(O[C@@H]3CCCO3)CCC[C@@H]12**

- 1: C1-S2-C3-N4 92°; C5-C6-O7-C8 -57°; C6-O7-C8-C9 -158° | 0.000
- 2: C1-S2-C3-N4 90°; C5-C6-O7-C8 -58°; C6-O7-C8-C9 -157° | 0.032
- 3: C1-S2-C3-N4 68°; C5-C6-O7-C8 -65°; C6-O7-C8-C9 -167° | 0.097
- 4: C1-S2-C3-N4 162°; C5-C6-O7-C8 -65°; C6-O7-C8-C9 -168° | 0.119

**CS[C@H]1NC[C@@]2(O[C@H]3CCCO3)CCC[C@H]12**

- 1: C1-S2-C3-N4 -56°; C5-C6-O7-C8 59°; C6-O7-C8-C9 156° | 0.000
- 2: C1-S2-C3-N4 61°; C5-C6-O7-C8 59°; C6-O7-C8-C9 155° | 0.028
- 3: C1-S2-C3-N4 -56°; C5-C6-O7-C8 95°; C6-O7-C8-C9 -176° | 0.055
- 4: C1-S2-C3-N4 72°; C5-C6-O7-C8 65°; C6-O7-C8-C9 167° | 0.069
- 5: C1-S2-C3-N4 -69°; C5-C6-O7-C8 93°; C6-O7-C8-C9 -168° | 0.112

**NCOc1cccc(F)c1**

- 1: H11-N1-C2-O3 60°; N1-C2-O3-C4 -180°; C2-O3-C4-C5 -1° | 0.000
- 2: H11-N1-C2-O3 -58°; N1-C2-O3-C4 -73°; C2-O3-C4-C5 173° | 0.007
- 3: H11-N1-C2-O3 -78°; N1-C2-O3-C4 -74°; C2-O3-C4-C5 -173° | 0.129
- 4: H11-N1-C2-O3 162°; N1-C2-O3-C4 -74°; C2-O3-C4-C5 4° | 0.137
- 5: H11-N1-C2-O3 -149°; N1-C2-O3-C4 -176°; C2-O3-C4-C5 174° | 0.174

**O=C(c1cncc2ocnc12)N1CN[C@H]2NCCC[C@H]21**

- 1: O1-C2-C3-C4 -50°; O1-C2-N12-C13 1°; N14 on C15 axial; N12 on C20 equatorial | 0.000
- 2: O1-C2-C3-C4 -48°; O1-C2-N12-C13 168°; N14 on C15 axial; N12 on C20 equatorial | 0.010
- 3: O1-C2-C3-C4 50°; O1-C2-N12-C13 -172°; N14 on C15 axial; N12 on C20 equatorial | 0.014
- 4: O1-C2-C3-C4 76°; O1-C2-N12-C13 -6°; N14 on C15 axial; N12 on C20 equatorial | 0.066
- 5: O1-C2-C3-C4 -39°; O1-C2-N12-C13 153°; N14 on C15 equatorial; N12 on C20 axial | 0.075